Conformers (computed, isolated molecules, atoms numbered as in the SMILES, hydrogens last, ±0.4 kJ/mol)

**CCc1ccc2ccc(OC(C)=O)cc2n1**

{"conformer": "1", "shape": "C1-C2-C3-C4 -86°; C8-C9-O10-C11 62°; C9-O10-C11-C12 -180°", "delta_e_kj_per_mol": 0.0}
{"conformer": "2", "shape": "C1-C2-C3-C4 -85°; C8-C9-O10-C11 -62°; C9-O10-C11-C12 -180°", "delta_e_kj_per_mol": 0.1}
{"conformer": "3", "shape": "C1-C2-C3-C4 -139°; C8-C9-O10-C11 -63°; C9-O10-C11-C12 180°", "delta_e_kj_per_mol": 1.6}
{"conformer": "4", "shape": "C1-C2-C3-C4 167°; C8-C9-O10-C11 105°; C9-O10-C11-C12 -179°", "delta_e_kj_per_mol": 3.1}

**C=CC[C@H]1NC(=O)[C@H]1CF**

{"conformer": "1", "shape": "C1-C2-C3-C4 -111°; C2-C3-C4-N5 69°; C6-C8-C9-F10 172°", "delta_e_kj_per_mol": 0.0}
{"conformer": "2", "shape": "C1-C2-C3-C4 112°; C2-C3-C4-N5 67°; C6-C8-C9-F10 172°", "delta_e_kj_per_mol": 3.1}
{"conformer": "3", "shape": "C1-C2-C3-C4 -115°; C2-C3-C4-N5 180°; C6-C8-C9-F10 180°", "delta_e_kj_per_mol": 3.8}
{"conformer": "4", "shape": "C1-C2-C3-C4 2°; C2-C3-C4-N5 72°; C6-C8-C9-F10 45°", "delta_e_kj_per_mol": 6.4}
{"conformer": "5", "shape": "C1-C2-C3-C4 113°; C2-C3-C4-N5 69°; C6-C8-C9-F10 44°", "delta_e_kj_per_mol": 6.7}

**C=CC[C@H]1NC(=O)[C@@H]1CF**

{"conformer": "1", "shape": "C1-C2-C3-C4 -111°; C2-C3-C4-N5 67°; C6-C8-C9-F10 -170°", "delta_e_kj_per_mol": 0.0}
{"conformer": "2", "shape": "C1-C2-C3-C4 -110°; C2-C3-C4-N5 68°; C6-C8-C9-F10 -54°", "delta_e_kj_per_mol": 1.8}
{"conformer": "3", "shape": "C1-C2-C3-C4 115°; C2-C3-C4-N5 67°; C6-C8-C9-F10 -170°", "delta_e_kj_per_mol": 3.1}
{"conformer": "4", "shape": "C1-C2-C3-C4 -122°; C2-C3-C4-N5 -174°; C6-C8-C9-F10 -172°", "delta_e_kj_per_mol": 3.2}
{"conformer": "5", "shape": "C1-C2-C3-C4 -120°; C2-C3-C4-N5 -54°; C6-C8-C9-F10 -54°", "delta_e_kj_per_mol": 4.4}

**O=C[C@H](/C=C/CF)c1ccncc1**

{"conformer": "1", "shape": "O1-C2-C3-C4 2°; C2-C3-C4-C5 -135°; C4-C5-C6-F7 121°; C2-C3-C8-C9 -129°", "delta_e_kj_per_mol": 0.0}
{"conformer": "2", "shape": "O1-C2-C3-C4 6°; C2-C3-C4-C5 121°; C4-C5-C6-F7 -122°; C2-C3-C8-C9 50°", "delta_e_kj_per_mol": 1.1}
{"conformer": "3", "shape": "O1-C2-C3-C4 -110°; C2-C3-C4-C5 22°; C4-C5-C6-F7 2°; C2-C3-C8-C9 83°", "delta_e_kj_per_mol": 1.4}
{"conformer": "4", "shape": "O1-C2-C3-C4 -118°; C2-C3-C4-C5 113°; C4-C5-C6-F7 1°; C2-C3-C8-C9 69°", "delta_e_kj_per_mol": 2.6}
{"conformer": "5", "shape": "O1-C2-C3-C4 -85°; C2-C3-C4-C5 -128°; C4-C5-C6-F7 -121°; C2-C3-C8-C9 57°", "delta_e_kj_per_mol": 3.3}